Computed reaction enthalpies from bond strengths (gas phase, 298.15 K, bond dissociation enthalpies in kcal/mol, machine-learned potential, ±0.6 kcal/mol):

CCC(O)Cc1ccc(C)cc1 + Br -> CCC(O)CBr + Cc1ccccc1
Broken: C-C in CCC(O)Cc1ccc(C)cc1 105.1, Br-H in Br 87.2
Formed: C-Br in CCC(O)CBr 73.0, C-H in Cc1ccccc1 112.9
ΔH = 192.3 - 185.9 = 6.4 kcal/mol